**Bonds broken and formed, calculated (gas phase, 298.15 K, bond dissociation enthalpies in kcal/mol, ±0.4 kcal/mol)**

O=CCO + O (water) -> O=C(O)CO + [H][H] (hydrogen): ΔH -4.6 kcal/mol
  broken: C-H in O=CCO 91.5, O-H in O (water) 118.6
  formed: C-O in O=C(O)CO 110.6, H-H in [H][H] (hydrogen) 104.1